Isomers, computed (isolated molecules, 298.15 K, ±0.3 kcal/mol):

**C4H10ClNO**

{"isomer": "C[N+](C)([O-])CCCl", "delta_h_relative_to_the_lowest_isomer_listed_kcal_per_mol": 57.6}
{"isomer": "N[C@@H](CCl)CCO", "delta_h_relative_to_the_lowest_isomer_listed_kcal_per_mol": 1.0}
{"isomer": "NCC[C@@H](O)CCl", "delta_h_relative_to_the_lowest_isomer_listed_kcal_per_mol": 0.0}

**C13H12N2O2**

{"isomer": "N#Cc1ccc([C@@H]2CC[C@H](C(N)=O)C2=O)cc1", "delta_h_relative_to_the_lowest_isomer_listed_kcal_per_mol": 0.0}
{"isomer": "N#Cc1ccc([C@@H]2CC[C@@H](C(N)=O)C2=O)cc1", "delta_h_relative_to_the_lowest_isomer_listed_kcal_per_mol": 0.1}

**C10H11NO**

{"isomer": "NC/C=C\\c1cccc(C=O)c1", "delta_h_relative_to_the_lowest_isomer_listed_kcal_per_mol": 2.4}
{"isomer": "NC/C=C/c1cccc(C=O)c1", "delta_h_relative_to_the_lowest_isomer_listed_kcal_per_mol": 0.0}